Computed enthalpies of homolysis (isolated molecules, 298.15 K, ±0.018 eV)

**CC#CCC**

| bond | radicals formed | enthalpy of homolysis (eV) |
| --- | --- | --- |
| C-C | [CH3] (methyl radical) + [C]#CCC | 5.422 |
| C-C | [C]#CC + [CH2]C (ethyl radical) | 5.362 |
| C-H | [CH2]CC#CC + [H] (hydrogen atom) | 4.432 |
| C-H | [CH2]C#CCC + [H] (hydrogen atom) | 3.934 |
| C-H | CC#C[CH]C + [H] (hydrogen atom) | 3.831 |
| C-C | [CH2]C#CC + [CH3] (methyl radical) | 3.393 |

**CC#CCCC**

| bond | radicals formed | enthalpy of homolysis (eV) |
| --- | --- | --- |
| C-C | [CH3] (methyl radical) + [C]#CCCC | 5.420 |
| C-C | [C]#CC + [CH2]CC | 5.389 |
| C-H | [CH2]CCC#CC + [H] (hydrogen atom) | 4.403 |
| C-H | CC#CC[CH]C + [H] (hydrogen atom) | 4.319 |
| C-H | [CH2]C#CCCC + [H] (hydrogen atom) | 3.932 |
| C-C | [CH2]CC#CC + [CH3] (methyl radical) | 3.924 |
| C-H | CC#C[CH]CC + [H] (hydrogen atom) | 3.857 |
| C-C | [CH2]C#CC + [CH2]C (ethyl radical) | 3.364 |

**CC#CCCCN**

| bond | radicals formed | enthalpy of homolysis (eV) |
| --- | --- | --- |
| C-C | [CH3] (methyl radical) + [C]#CCCCN | 5.405 |
| C-C | [C]#CC + [CH2]CCN | 5.398 |
| C-H | CC#CC[CH]CN + [H] (hydrogen atom) | 4.326 |
| N-H | CC#CCCC[NH] + [H] (hydrogen atom) | 4.296 |
| C-H | CC#CCC[CH]N + [H] (hydrogen atom) | 3.972 |
| C-H | [CH2]C#CCCCN + [H] (hydrogen atom) | 3.927 |
| C-H | CC#C[CH]CCN + [H] (hydrogen atom) | 3.821 |
| C-N | [CH2]CCC#CC + [NH2] (amino radical) | 3.718 |
| C-C | [CH2]CC#CC + [CH2]N | 3.605 |
| C-C | [CH2]C#CC + [CH2]CN | 3.401 |

**CC#CCCCl**

| bond | radicals formed | enthalpy of homolysis (eV) |
| --- | --- | --- |
| C-C | [CH3] (methyl radical) + [C]#CCCCl | 5.459 |
| C-C | [C]#CC + [CH2]CCl | 5.369 |
| C-H | CC#CC[CH]Cl + [H] (hydrogen atom) | 4.275 |
| C-H | [CH2]C#CCCCl + [H] (hydrogen atom) | 3.954 |
| C-H | CC#C[CH]CCl + [H] (hydrogen atom) | 3.861 |
| C-Cl | [CH2]CC#CC + [Cl] (chlorine atom) | 3.709 |
| C-C | [CH2]C#CC + [CH2]Cl | 3.345 |